**Bond dissociation enthalpies (calculated, gas phase, 298.15 K, from a machine-learned potential, ±2 kJ/mol)**

C#CCCC(O)Br:

| bond | radicals formed | bond dissociation enthalpy (kJ/mol) |
| --- | --- | --- |
| C-Br | C#CCC[CH]O + bromine atom ([Br]) | 290 |
| C-C | C#C[CH2] + [CH2]C(O)Br | 325 |
| C-H | C#C[CH]CC(O)Br + hydrogen atom ([H]) | 374 |
| C-C | C#CC[CH2] + O[CH]Br | 378 |
| C-H | C#CCC[C](O)Br + hydrogen atom ([H]) | 401 |
| C-O | C#CCC[CH]Br + hydroxyl radical ([OH]) | 407 |
| C-H | C#CC[CH]C(O)Br + hydrogen atom ([H]) | 411 |
| O-H | C#CCCC([O])Br + hydrogen atom ([H]) | 442 |
| C-C | [C]#C + [CH2]CC(O)Br | 526 |
| C-H | [C]#CCCC(O)Br + hydrogen atom ([H]) | 559 |

CSCNC(=O)NCN:

| bond | radicals formed | bond dissociation enthalpy (kJ/mol) |
| --- | --- | --- |
| C-S | C[S] + [CH2]NC(=O)NCN | 286 |
| C-S | methyl radical ([CH3]) + NCNC(=O)NC[S] | 314 |
| C-N | [CH2]NC(=O)NCSC + amino radical ([NH2]) | 351 |
| C-N | [CH2]SC + [NH]C(=O)NCN | 353 |
| C-N | CSCNC([NH])=O + [CH2]N | 368 |
| C-H | CS[CH]NC(=O)NCN + hydrogen atom ([H]) | 387 |
| C-H | CSCNC(=O)N[CH]N + hydrogen atom ([H]) | 390 |
| C-H | [CH2]SCNC(=O)NCN + hydrogen atom ([H]) | 395 |
| C-N | CSC[NH] + NCN[C]=O | 397 |
| C-N | CSCN[C]=O + [NH]CN | 398 |
| N-H | CSC[N]C(=O)NCN + hydrogen atom ([H]) | 426 |
| N-H | CSCNC(=O)NC[NH] + hydrogen atom ([H]) | 431 |
| N-H | CSCNC(=O)[N]CN + hydrogen atom ([H]) | 432 |

N#CC1(CCO)CCC1:

| bond | radicals formed | bond dissociation enthalpy (kJ/mol) |
| --- | --- | --- |
| C-C | N#C[C]1CCC1 + [CH2]CO | 348 |
| C-C | [CH2]C1(C#N)CCC1 + [CH2]O | 365 |
| C-H | N#CC1(C[CH]O)CCC1 + hydrogen atom ([H]) | 396 |
| C-O | [CH2]CC1(C#N)CCC1 + hydroxyl radical ([OH]) | 396 |
| C-H | N#CC1(CCO)C[CH]C1 + hydrogen atom ([H]) | 420 |
| C-H | N#CC1([CH]CO)CCC1 + hydrogen atom ([H]) | 422 |
| C-H | N#CC1(CCO)[CH]CC1 + hydrogen atom ([H]) | 425 |
| O-H | N#CC1(CC[O])CCC1 + hydrogen atom ([H]) | 442 |
| C-C | [C]#N + OCC[C]1CCC1 | 503 |

C=CCC#CCOC:

| bond | radicals formed | bond dissociation enthalpy (kJ/mol) |
| --- | --- | --- |
| C-O | [CH2]C#CCC=C + methoxy radical (C[O]) | 302 |
| C-H | C=C[CH]C#CCOC + hydrogen atom ([H]) | 329 |
| C-O | C=CCC#CC[O] + methyl radical ([CH3]) | 354 |
| C-H | C=CCC#C[CH]OC + hydrogen atom ([H]) | 358 |
| C-C | vinyl radical ([CH]=C) + [CH2]C#CCOC | 373 |
| C-H | [CH2]OCC#CCC=C + hydrogen atom ([H]) | 405 |
| C-H | C=[C]CC#CCOC + hydrogen atom ([H]) | 457 |
| C-C | allyl radical ([CH2]C=C) + [C]#CCOC | 459 |
| C-H | [CH]=CCC#CCOC + hydrogen atom ([H]) | 469 |
| C-C | [C]#CCC=C + [CH2]OC | 499 |

NC1CCC(F)C(N)C1:

| bond | radicals formed | bond dissociation enthalpy (kJ/mol) |
| --- | --- | --- |
| C-N | amino radical ([NH2]) + NC1C[CH]CCC1F | 362 |
| C-N | NC1C[CH]C(F)CC1 + amino radical ([NH2]) | 368 |
| C-H | N[C]1CCC(F)C(N)C1 + hydrogen atom ([H]) | 381 |
| C-H | N[C]1CC(N)CCC1F + hydrogen atom ([H]) | 382 |
| C-H | NC1CC[C](F)C(N)C1 + hydrogen atom ([H]) | 414 |
| C-H | NC1[CH]CC(F)C(N)C1 + hydrogen atom ([H]) | 418 |
| C-H | NC1C[CH]C(F)C(N)C1 + hydrogen atom ([H]) | 420 |
| C-H | NC1[CH]C(N)C(F)CC1 + hydrogen atom ([H]) | 420 |
| N-H | [NH]C1CCC(F)C(N)C1 + hydrogen atom ([H]) | 422 |
| N-H | [NH]C1CC(N)CCC1F + hydrogen atom ([H]) | 423 |
| C-F | NC1[CH]CCC(N)C1 + fluorine atom ([F]) | 487 |

O=C=NCc1cccs1:

| bond | radicals formed | bond dissociation enthalpy (kJ/mol) |
| --- | --- | --- |
| C-N | [N]=C=O + [CH2]c1cccs1 | 316 |
| C-H | O=C=N[CH]c1cccs1 + hydrogen atom ([H]) | 335 |
| C-C | [CH2]N=C=O + [c]1cccs1 | 421 |
| C-H | O=C=NCc1[c]ccs1 + hydrogen atom ([H]) | 484 |
| C-H | O=C=NCc1c[c]cs1 + hydrogen atom ([H]) | 484 |
| C-H | O=C=NCc1cc[c]s1 + hydrogen atom ([H]) | 493 |

COC(C)n1ccnc1:

| bond | radicals formed | bond dissociation enthalpy (kJ/mol) |
| --- | --- | --- |
| C-N | C[CH]OC + C1=CN=C[N]1 | 343 |
| C-O | methoxy radical (C[O]) + C[CH]n1ccnc1 | 353 |
| C-O | methyl radical ([CH3]) + CC([O])n1ccnc1 | 365 |
| C-C | CO[CH]n1ccnc1 + methyl radical ([CH3]) | 370 |
| C-H | CO[C](C)n1ccnc1 + hydrogen atom ([H]) | 405 |
| C-H | [CH2]OC(C)n1ccnc1 + hydrogen atom ([H]) | 411 |
| C-H | [CH2]C(OC)n1ccnc1 + hydrogen atom ([H]) | 433 |
| C-H | COC(C)n1[c]ncc1 + hydrogen atom ([H]) | 489 |
| C-H | COC(C)n1c[c]nc1 + hydrogen atom ([H]) | 490 |
| C-H | COC(C)n1[c]cnc1 + hydrogen atom ([H]) | 503 |

C=CCC=NCBr:

| bond | radicals formed | bond dissociation enthalpy (kJ/mol) |
| --- | --- | --- |
| C-Br | [CH2]N=CCC=C + bromine atom ([Br]) | 243 |
| C-N | C=CCC=[N] + [CH2]Br | 309 |
| C-H | C=C[CH]C=NCBr + hydrogen atom ([H]) | 320 |
| C-C | allyl radical ([CH2]C=C) + [CH]=NCBr | 323 |
| C-H | C=CCC=N[CH]Br + hydrogen atom ([H]) | 364 |
| C-C | vinyl radical ([CH]=C) + [CH2]C=NCBr | 371 |
| C-H | C=CC[C]=NCBr + hydrogen atom ([H]) | 412 |
| C-H | C=[C]CC=NCBr + hydrogen atom ([H]) | 454 |
| C-H | [CH]=CCC=NCBr + hydrogen atom ([H]) | 466 |